## Isomers of C8H13NO3, computed (gas phase, 298.15 K, ±0.5 kcal/mol)

isomer	relative enthalpy (kcal/mol)
CC(=O)C[C@@H]1NC(=O)[C@@H]1CCO	18.7
CC(=O)C[C@@H]1C(=O)N[C@H]1CCO	18.4
COC(=O)[C@@H]1NC(=O)[C@H]1C(C)C	12.5
CC(=O)O[C@@H]1NC(=O)[C@H]1C(C)C	3.9
CC(C)(C)[C@@H]1C(=O)N[C@H]1C(=O)O	0.3
COC(=O)[C@@H]1CCN(C)C(=O)C1	0.0